## Computed bond dissociation enthalpies (gas phase, 298.15 K, some bonds left out, machine-learned potential, ±0.02 eV)

### Cc1cccc(CCS(C)(=O)=O)c1

bond  radicals formed                                    bond dissociation enthalpy (eV)
C-H   Cc1[c]c(CCS(C)(=O)=O)ccc1 + [H] (hydrogen atom)    4.930
C-H   Cc1[c]ccc(CCS(C)(=O)=O)c1 + [H] (hydrogen atom)    4.898
C-H   Cc1cc[c]c(CCS(C)(=O)=O)c1 + [H] (hydrogen atom)    4.887
C-H   Cc1c[c]cc(CCS(C)(=O)=O)c1 + [H] (hydrogen atom)    4.882
C-H   [CH2]S(=O)(=O)CCc1cccc(C)c1 + [H] (hydrogen atom)  4.531
C-C   [CH3] (methyl radical) + CS(=O)(=O)CCc1c[c]ccc1    4.491
C-C   Cc1c[c]ccc1 + [CH2]CS(C)(=O)=O                     4.472
C-H   Cc1cccc(C[CH]S(C)(=O)=O)c1 + [H] (hydrogen atom)   4.352
C-H   [CH2]c1cccc(CCS(C)(=O)=O)c1 + [H] (hydrogen atom)  3.895
C-H   Cc1cccc([CH]CS(C)(=O)=O)c1 + [H] (hydrogen atom)   3.804
C-C   [CH2]c1cccc(C)c1 + [CH2]S(C)(=O)=O                 3.556
C-S   [CH2]Cc1cccc(C)c1 + C[S](=O)=O                     3.207
C-S   Cc1cccc(CC[S](=O)=O)c1 + [CH3] (methyl radical)    3.126

### OCCC1CC(C(F)F)C1

bond  radicals formed                                bond dissociation enthalpy (eV)
C-F   OCCC1CC([CH]F)C1 + [F] (fluorine atom)         5.215
O-H   [O]CCC1CC(C(F)F)C1 + [H] (hydrogen atom)       4.549
C-H   OCCC1[CH]C(C(F)F)C1 + [H] (hydrogen atom)      4.393
C-H   OCCC1C[C](C(F)F)C1 + [H] (hydrogen atom)       4.372
C-H   OCCC1CC([C](F)F)C1 + [H] (hydrogen atom)       4.358
C-H   OC[CH]C1CC(C(F)F)C1 + [H] (hydrogen atom)      4.302
C-H   OCC[C]1CC(C(F)F)C1 + [H] (hydrogen atom)       4.292
C-C   OCCC1C[CH]C1 + F[CH]F                          4.210
C-H   O[CH]CC1CC(C(F)F)C1 + [H] (hydrogen atom)      4.123
C-O   [OH] (hydroxyl radical) + [CH2]CC1CC(C(F)F)C1  4.092
C-C   [CH2]CO + FC(F)C1C[CH]C1                       3.934
C-C   [CH2]O + [CH2]C1CC(C(F)F)C1                    3.727

### CN(C)C1CN1Cl

bond  radicals formed                         bond dissociation enthalpy (eV)
C-H   [CH2]N(C)C1CN1Cl + [H] (hydrogen atom)  4.054
C-N   [CH3] (methyl radical) + C[N]C1CN1Cl    3.385
Cl-N  CN(C)C1C[N]1 + [Cl] (chlorine atom)     2.501

### Oc1cnccc1Br

bond  radicals formed                         bond dissociation enthalpy (eV)
C-H   Oc1cnc[c]c1Br + [H] (hydrogen atom)     4.936
C-O   [OH] (hydroxyl radical) + Brc1[c]cncc1  4.932
C-H   Oc1cn[c]cc1Br + [H] (hydrogen atom)     4.707
C-H   Oc1[c]nccc1Br + [H] (hydrogen atom)     4.681
O-H   [O]c1cnccc1Br + [H] (hydrogen atom)     3.897
C-Br  Oc1[c]ccnc1 + [Br] (bromine atom)       3.610

### CC(=O)C1CCN(CO)C(=O)C1

bond  radicals formed                                    bond dissociation enthalpy (eV)
O-H   CC(=O)C1CCN(C[O])C(=O)C1 + [H] (hydrogen atom)     4.656
C-H   CC(=O)C1[CH]CN(CO)C(=O)C1 + [H] (hydrogen atom)    4.349
C-H   [CH2]C(=O)C1CCN(CO)C(=O)C1 + [H] (hydrogen atom)   4.164
C-N   CC(=O)C1CC[N]C(=O)C1 + [CH2]O                      4.140
C-H   CC(=O)C1[CH]C(=O)N(CO)CC1 + [H] (hydrogen atom)    4.062
C-O   [CH2]N1CCC(C(C)=O)CC1=O + [OH] (hydroxyl radical)  4.026
C-H   CC(=O)C1CCN([CH]O)C(=O)C1 + [H] (hydrogen atom)    4.005
C-H   CC(=O)C1C[CH]N(CO)C(=O)C1 + [H] (hydrogen atom)    3.972
C-H   CC(=O)[C]1CCN(CO)C(=O)C1 + [H] (hydrogen atom)     3.859
C-C   [CH3] (methyl radical) + O=[C]C1CCN(CO)C(=O)C1     3.685
C-C   C[C]=O (acetyl radical) + O=C1C[CH]CCN1CO          3.550

### COC(=O)CC(O)CC(=O)O

bond  radicals formed                                bond dissociation enthalpy (eV)
O-H   COC(=O)CC(O)CC([O])=O + [H] (hydrogen atom)    4.789
C-O   COC(=O)CC(O)C[C]=O + [OH] (hydroxyl radical)   4.764
O-H   COC(=O)CC([O])CC(=O)O + [H] (hydrogen atom)    4.751
C-O   C[O] (methoxy radical) + O=[C]CC(O)CC(=O)O     4.385
C-H   [CH2]OC(=O)CC(O)CC(=O)O + [H] (hydrogen atom)  4.369
C-O   COC(=O)C[CH]CC(=O)O + [OH] (hydroxyl radical)  4.279
C-H   COC(=O)[CH]C(O)CC(=O)O + [H] (hydrogen atom)   4.204
C-H   COC(=O)CC(O)[CH]C(=O)O + [H] (hydrogen atom)   4.145
C-C   CO[C]=O + [CH2]C(O)CC(=O)O                     4.132
C-H   COC(=O)C[C](O)CC(=O)O + [H] (hydrogen atom)    4.106
C-C   [CH2]C(O)CC(=O)OC + O=[C]O                     4.086
C-O   [CH3] (methyl radical) + [O]C(=O)CC(O)CC(=O)O  3.876
C-C   [CH2]C(=O)OC + O=C(O)C[CH]O                    3.632
C-C   COC(=O)C[CH]O + [CH2]C(=O)O                    3.615

### N#CC(CO)CCC(=O)O

bond  radicals formed                                bond dissociation enthalpy (eV)
C-C   [C]#N + O=C(O)CC[CH]CO                         5.258
O-H   N#CC(CO)CCC([O])=O + [H] (hydrogen atom)       4.846
C-O   N#CC(CO)CC[C]=O + [OH] (hydroxyl radical)      4.828
O-H   N#CC(C[O])CCC(=O)O + [H] (hydrogen atom)       4.677
C-H   N#CC([CH]CC(=O)O)CO + [H] (hydrogen atom)      4.345
C-H   N#CC([CH]O)CCC(=O)O + [H] (hydrogen atom)      4.257
C-O   [CH2]C(C#N)CCC(=O)O + [OH] (hydroxyl radical)  4.214
C-C   [CH2]CC(C#N)CO + O=[C]O                        4.130
C-H   N#CC(CO)C[CH]C(=O)O + [H] (hydrogen atom)      4.067
C-H   N#C[C](CO)CCC(=O)O + [H] (hydrogen atom)       3.929
C-C   [CH2]C(C#N)CO + [CH2]C(=O)O                    3.878
C-C   N#C[CH]CO + [CH2]CC(=O)O                       3.723
C-C   N#C[CH]CCC(=O)O + [CH2]O                       3.526

### CS(=O)(=O)CSCBr

bond  radicals formed                            bond dissociation enthalpy (eV)
C-H   [CH2]S(=O)(=O)CSCBr + [H] (hydrogen atom)  4.543
C-H   CS(=O)(=O)CS[CH]Br + [H] (hydrogen atom)   4.176
C-H   CS(=O)(=O)[CH]SCBr + [H] (hydrogen atom)   4.108
C-S   [CH2]S(C)(=O)=O + [S]CBr                   3.398
C-S   CS(=O)(=O)C[S] + [CH2]Br                   3.266
C-S   [CH3] (methyl radical) + O=[S](=O)CSCBr    3.151
C-S   C[S](=O)=O + [CH2]SCBr                     2.843
C-Br  [CH2]SCS(C)(=O)=O + [Br] (bromine atom)    2.783